Geometry and vibrations, calculated (isolated molecules, Å, at the energy minimum)

N#Cc1cccc(Oc2nonc2O)n1, C8H4N4O3:

19
N#Cc1cccc(Oc2nonc2O)n1
H 0.301 -0.586 2.920
O 3.779 -1.045 -1.634
N -0.483 0.191 -0.245
N 3.285 -1.001 -0.368
C 1.662 -1.043 -1.897
C -2.066 1.197 1.263
H -0.140 -0.636 -1.875
N 2.772 -1.057 -2.575
C -1.390 0.633 2.348
C -0.270 -0.135 2.123
C -2.240 1.487 -1.160
C -1.575 0.946 -0.003
O 1.237 -1.089 0.623
H -2.944 1.810 1.392
O 0.472 -1.090 -2.484
C 1.995 -1.003 -0.506
C 0.140 -0.313 0.797
N -2.795 1.927 -2.075
H -1.739 0.806 3.355

Harmonic vibrations (cm^-1): 34, 48, 89, 139, 176, 209, 255, 282, 357, 385, 402, 460, 482, 498, 566, 602, 633, 656, 678, 697, 722, 740, 750, 806, 827, 895, 920, 978, 997, 1016, 1017, 1064, 1100, 1175, 1240, 1273, 1295, 1337, 1365, 1457, 1483, 1494, 1574, 1625, 1644, 1668, 2290, 3211, 3230, 3235, 3548
Zero-point energy: 76.7 kcal/mol
Entropy at 298.15 K (vibrations below 60 cm^-1 counted as 60): 446.6 J/(mol K)
Rotational constants (GHz): 1.111, 0.436, 0.326

C#CCNC(=O)NOC, C5H8N2O2:

17
C#CCNC(=O)NOC
O -2.343 0.979 -0.359
H 1.019 0.421 2.334
C -0.966 -1.170 -1.396
N -0.407 -0.216 -0.456
H -0.863 2.682 0.608
H 2.460 1.386 1.908
H 0.591 -0.114 -0.392
C 0.688 -3.238 -1.691
H 1.083 2.153 2.741
C 1.379 1.398 2.014
N -0.538 1.742 0.792
H -1.932 -1.499 -1.018
C -1.171 0.833 -0.073
H -1.146 -0.707 -2.369
H 1.343 -4.064 -1.813
O 0.870 1.719 0.723
C -0.067 -2.309 -1.553

Harmonic vibrations (cm^-1): 24, 59, 104, 127, 159, 199, 241, 300, 312, 427, 470, 500, 576, 627, 643, 678, 698, 806, 960, 976, 1001, 1042, 1134, 1162, 1187, 1223, 1251, 1288, 1396, 1421, 1469, 1491, 1512, 1517, 1554, 1773, 2187, 3039, 3043, 3104, 3120, 3152, 3464, 3558, 3641
Zero-point energy: 83.8 kcal/mol
Entropy at 298.15 K (vibrations below 60 cm^-1 counted as 60): 417.6 J/(mol K)
Rotational constants (GHz): 2.451, 0.949, 0.707

C[C@H](CN(C)C)[C@H]1CCC[C@H]2C[C@H]3CCC[C@@H]3[C@@H]21, C17H31N:

49
C[C@H](CN(C)C)[C@H]1CCC[C@H]2C[C@H]3CCC[C@@H]3[C@@H]21
C 0.310 -1.365 3.652
H 2.102 1.572 -1.798
C 0.363 -0.018 1.705
C -1.130 -0.158 1.992
H -2.585 1.963 -1.388
H 1.735 1.118 0.528
H -0.875 3.557 -0.609
C 0.510 0.359 -1.016
C 0.894 -1.342 2.254
H 1.623 -1.820 -0.101
C 1.139 0.211 0.375
H 1.271 0.631 -3.020
H 2.859 -2.302 1.947
H -2.585 -1.022 -3.477
H 0.322 -2.346 4.124
H 0.825 3.104 -0.540
H -1.170 0.017 -3.324
C 2.791 -0.456 -1.955
H 0.851 -0.673 4.300
C 3.328 -0.660 -0.540
N -2.368 -0.126 -1.610
H 3.591 -0.162 -2.637
H 0.726 0.753 2.398
C -3.747 -0.416 -1.262
H -0.407 1.819 -2.257
C -2.218 -0.090 -3.052
C -1.138 -0.857 3.389
H 3.838 0.244 -0.191
H 2.403 -1.413 -2.317
H 2.920 -0.576 2.357
H -1.458 -0.167 4.168
H -4.039 -1.375 -1.687
H -3.849 -0.472 -0.179
H -0.290 2.528 0.698
C -0.500 1.512 -1.211
C -1.967 1.132 -0.999
H 0.002 -0.576 -1.273
C 2.351 -1.345 1.825
H 4.058 -1.472 -0.524
C -0.188 2.744 -0.366
H -2.180 1.059 0.065
C 1.673 0.585 -2.004
C 2.146 -0.967 0.353
H -1.662 0.791 2.028
H -1.842 -1.688 3.394
H 0.399 -2.144 1.687
H -1.609 -0.787 1.239
H -4.442 0.353 -1.635
H -2.780 0.743 -3.508

Harmonic vibrations (cm^-1): 29, 54, 73, 90, 121, 136, 146, 176, 184, 224, 249, 262, 265, 279, 295, 298, 316, 354, 373, 381, 397, 423, 444, 467, 480, 540, 547, 550, 582, 629, 704, 773, 794, 835, 858, 863, 868, 892, 895, 907, 932, 939, 954, 966, 974, 986, 1003, 1012, 1039, 1057, 1067, 1072, 1090, 1099, 1104, 1107, 1118, 1125, 1132, 1154, 1157, 1175, 1179, 1186, 1191, 1218, 1230, 1234, 1246, 1262, 1272, 1276, 1280, 1296, 1307, 1309, 1310, 1316, 1319, 1328, 1342, 1349, 1358, 1362, 1363, 1377, 1380, 1394, 1402, 1410, 1413, 1419, 1424, 1432, 1441, 1469, 1485, 1491, 1491, 1492, 1496, 1498, 1502, 1504, 1506, 1508, 1509, 1513, 1518, 1526, 2890, 2929, 2935, 2962, 2974, 2979, 3000, 3001, 3010, 3015, 3018, 3024, 3030, 3034, 3042, 3044, 3054, 3062, 3065, 3071, 3073, 3080, 3088, 3090, 3100, 3102, 3108, 3114, 3118, 3123, 3126
Zero-point energy: 287.9 kcal/mol
Entropy at 298.15 K (vibrations below 60 cm^-1 counted as 60): 556.1 J/(mol K)
Rotational constants (GHz): 0.481, 0.359, 0.251

C[C@H](CN(C)C)[C@H]1CCC[C@H]2C[C@@H]3CCC[C@@H]3[C@H]21, C17H31N:

49
C[C@H](CN(C)C)[C@H]1CCC[C@H]2C[C@@H]3CCC[C@@H]3[C@H]21
H -2.888 -0.178 -1.156
C 1.599 2.800 0.421
C -2.309 -0.572 1.457
H 2.033 3.794 0.293
H 2.051 -2.254 -0.777
C 1.223 2.232 -0.945
H -3.692 -1.513 3.529
C -0.651 0.870 0.179
H 0.685 3.250 2.324
H 4.005 0.070 -3.022
H 1.768 -0.306 0.498
H 0.106 0.653 -1.821
C 1.660 -0.131 -0.573
C 0.513 0.874 -0.829
C -0.208 1.457 1.522
H -1.772 -0.437 2.410
C 2.262 -1.226 -2.650
H 4.206 -1.124 -1.742
C -4.115 -1.686 2.526
H -4.705 -2.601 2.559
H -1.529 -3.103 0.985
H -0.535 -1.248 0.472
H -1.411 1.557 -0.220
H -1.403 -0.799 -1.875
H 3.681 0.735 -0.384
H -1.683 -2.824 2.732
C 3.492 -0.439 -2.205
H 2.504 -2.145 -3.181
C 1.532 -1.466 -1.329
C 2.944 0.542 -1.163
C -2.054 -0.867 -1.005
H 3.229 2.647 -1.736
H 2.177 1.723 -2.807
H -4.778 -0.856 2.288
C 0.399 2.844 1.352
C 2.460 1.874 -1.761
C -1.324 -0.513 0.288
H 2.375 2.176 0.876
H 1.644 -0.614 -3.313
H 0.520 0.794 2.002
H -2.861 -3.840 1.873
N -3.090 -1.802 1.507
H -2.469 -1.871 -0.961
C -2.244 -2.946 1.790
H 0.500 -1.786 -1.463
H -0.359 3.517 0.938
H -1.060 1.523 2.199
H -3.013 0.260 1.361
H 0.585 2.956 -1.461

Harmonic vibrations (cm^-1): 36, 56, 72, 101, 108, 138, 159, 170, 207, 219, 234, 238, 263, 273, 290, 310, 343, 356, 373, 407, 419, 428, 435, 464, 487, 560, 565, 586, 620, 675, 705, 792, 813, 850, 860, 871, 875, 892, 906, 922, 926, 931, 932, 941, 959, 980, 993, 1009, 1039, 1049, 1062, 1065, 1068, 1071, 1079, 1097, 1106, 1113, 1121, 1133, 1144, 1165, 1175, 1180, 1196, 1200, 1208, 1216, 1235, 1253, 1266, 1279, 1288, 1293, 1303, 1308, 1312, 1315, 1323, 1334, 1339, 1343, 1349, 1355, 1358, 1368, 1370, 1374, 1385, 1391, 1406, 1407, 1411, 1421, 1442, 1468, 1489, 1490, 1491, 1492, 1493, 1494, 1498, 1501, 1504, 1504, 1508, 1510, 1515, 1519, 2925, 2929, 2936, 2966, 3011, 3013, 3017, 3019, 3023, 3024, 3030, 3033, 3034, 3036, 3038, 3044, 3058, 3066, 3069, 3072, 3073, 3079, 3084, 3088, 3089, 3100, 3109, 3115, 3120, 3125, 3135
Zero-point energy: 287.9 kcal/mol
Entropy at 298.15 K (vibrations below 60 cm^-1 counted as 60): 554.4 J/(mol K)
Rotational constants (GHz): 0.678, 0.262, 0.209